Electron affinities of radicals, computed (gas phase, 298.15 K, from a machine-learned potential, ±0.6 kcal/mol)

radical: anion; electron affinity (kcal/mol)
- [NH]c1ccc(CN=CCC(=O)O)cc1: [NH-]c1ccc(CN=CCC(=O)O)cc1; 47.7
- Nc1ccc(CN=C[CH]C(=O)O)cc1: Nc1ccc(CN=C[CH-]C(=O)O)cc1; 60.0
- Nc1ccc(CN=CCC([O])=O)cc1: Nc1ccc(CN=CCC(=O)[O-])cc1; 87.7